Calculated geometry (isolated molecules, Å, at the energy minimum)

**FCC(F)(F)F, C2H2F4**

Rotational constants (GHz): 5.392, 2.819, 2.779

8
FCC(F)(F)F C2H2F4
H 0.8830 1.2566 0.1780
F -1.2053 0.4206 -1.1585
H 1.1161 -0.3034 1.0240
C 0.7609 0.1778 0.1157
F 1.4568 -0.3020 -0.9599
F -1.3812 0.3374 0.9922
F -0.9237 -1.4487 -0.1319
C -0.7065 -0.1383 -0.0595

**FCCF, C2H4F2**

Rotational constants (GHz): 17.540, 5.027, 4.413

8
FCCF C2H4F2
H 1.2286 -0.3010 0.8421
C 0.7163 0.2236 0.0373
H 1.2659 0.0981 -0.8959
C -0.6804 -0.2940 -0.1231
H -0.6560 -1.2927 -0.5599
H -1.2649 0.3724 -0.7551
F -1.3059 -0.3764 1.1066
F 0.6964 1.5698 0.3481

**CN, CH5N**

Rotational constants (GHz): 104.292, 22.898, 22.014

7
CN CH5N
H 0.2109 -0.3078 1.3821
H 1.3602 0.3388 -0.6248
N 0.5505 -0.2634 -0.6768
C -0.3222 -0.0384 0.4729
H -0.6841 0.9880 0.5819
H -1.1859 -0.6955 0.3974
H 0.0707 -0.0217 -1.5327

**CP(C)CN, C3H10NP**

Rotational constants (GHz): 5.711, 2.772, 2.203

15
CP(C)CN C3H10NP
C -1.6651 0.1572 -1.0439
H 0.8136 -1.4878 -2.0204
H -1.9946 -0.4316 -1.8988
C 0.0726 0.5236 1.0955
H 0.7893 -0.7418 2.5298
H 1.1425 0.2097 -1.6109
H -2.5406 0.3832 -0.4363
H 1.4546 0.7406 2.5943
H 1.8625 -1.0982 -0.6517
H -0.8193 0.8730 1.6306
H -1.2322 1.0914 -1.4062
C 0.9754 -0.7883 -1.2015
P -0.4579 -0.8154 -0.0588
H 0.4613 1.3652 0.5171
N 1.1379 0.0191 1.9612

**N#CCN, C2H4N2**

Rotational constants (GHz): 30.365, 4.786, 4.338

8
N#CCN C2H4N2
N -0.0343 2.2474 0.8402
N -0.4421 -1.1233 0.0679
C 0.1660 1.2590 0.2740
H -0.2762 -1.2808 1.0523
H -1.4220 -0.8972 -0.0331
H 1.4314 -0.2964 -0.3098
C 0.3820 -0.0289 -0.4150
H 0.1952 0.1201 -1.4764

**N#Cc1ccc(CN)cc1, C8H8N2**

Rotational constants (GHz): 4.619, 0.691, 0.612

18
N#Cc1ccc(CN)cc1 C8H8N2
C -0.9668 -1.1460 1.0317
N 0.1008 -2.2907 4.1679
H -1.3521 2.2016 -1.7677
H 2.1011 -0.2527 2.1777
C 0.1744 0.2457 -0.5799
C 0.2248 0.9127 -1.9313
C 1.2647 0.3298 0.2843
H 1.0035 1.6825 -1.9110
C 0.1350 -1.0620 1.8854
N -1.0884 1.4049 -2.3323
C -0.9426 -0.4946 -0.1919
H -1.0699 1.7149 -3.2936
H -1.8301 -1.7219 1.3314
H 0.5362 0.1711 -2.6697
C 0.1153 -1.7389 3.1496
H 2.1310 0.9106 -0.0035
H -1.7916 -0.5475 -0.8574
C 1.2546 -0.3195 1.5103